## Tautomers (calculated, gas phase, 298.15 K, machine-learned potential, ±0.5 kcal/mol)

| tautomer A | tautomer B | ΔH (A to B) (kcal/mol) | ΔG (A to B) (kcal/mol) | B at equilibrium (%) |
| --- | --- | --- | --- | --- |
| Cc1ccc2n[nH]nc2c1 | Cc1ccc2nn[nH]c2c1 | -0.2 | -0.5 | 69 |
| Cc1ccc2[nH]nnc2c1 | Cc1ccc2nn[nH]c2c1 | -0.3 | -0.3 | 61 |
| N=C(F)C(O)OCc1ccccc1 | NC(F)C(=O)OCc1ccccc1 | -16.8 | -16.8 | >99 |
| NC(F)=C(O)OCc1ccccc1 | NC(F)C(=O)OCc1ccccc1 | -28.3 | -28.4 | >99 |
| CCCNC(O)=C(N)OC | CCCNC(=O)C(N)OC | -27.1 | -27.6 | >99 |
| CCCN=C(O)C(N)OC | CCCNC(=O)C(N)OC | -13.6 | -13.9 | >99 |
| CCCNC(O)C(=N)OC | CCCNC(=O)C(N)OC | -13.8 | -14.4 | >99 |